**Computed acidities (gas phase, 298.15 K, machine-learned potential, ±0.5 kcal/mol)**

**C=C(CO)COC=CC1CO1**

| ion formed | atom | deprotonation enthalpy (kcal/mol) |
| --- | --- | --- |
| C=C(C[O-])COC=CC1CO1 | O | 368.3 |

**COc1cccc(OC[N+](=O)[O-])c1**

| ion formed | atom | deprotonation enthalpy (kcal/mol) |
| --- | --- | --- |
| COc1cccc(O[CH-][N+](=O)[O-])c1 | C | 350.4 |

**CC(=O)NCC#N**

| ion formed | atom | deprotonation enthalpy (kcal/mol) |
| --- | --- | --- |
| CC(=O)[N-]CC#N | N | 344.1 |
| CC(=O)N[CH-]C#N | C | 359.0 |
| [CH2-]C(=O)NCC#N | C | 365.2 |

**Nc1cnccc1[N+](=O)[O-]**

| ion formed | atom | deprotonation enthalpy (kcal/mol) |
| --- | --- | --- |
| [NH-]c1cnccc1[N+](=O)[O-] | N | 340.2 |